**Enthalpies of isomers (computed, isolated molecules, 298.15 K)**

C12H14ClF3 (±3 kJ/mol)

isomer: enthalpy above the lowest of these (kJ/mol)
CCCC[C@@H](Cl)c1ccc(C(F)(F)F)cc1: 13.4
CC(C)[C@@H](Cl)Cc1ccc(C(F)(F)F)cc1: 1.2
CC(C)C[C@@H](Cl)c1ccc(C(F)(F)F)cc1: 7.6
CC[C@@H](Cl)CCc1ccc(C(F)(F)F)cc1: 0.0

C8H11O2P (±0.9 kJ/mol)

C#C/C=C\C(=O)OCP(C)C: 11.2
C#C/C=C/C(=O)OCP(C)C: 0.0

C2H5BN4O3 (±1.9 kJ/mol)

OB(O)COc1nnn[nH]1: 50.7
NN(B(O)O)c1conn1: 63.6
OB(O)[C@@H](O)c1nnn[nH]1: 0.0